## Computed conformers of C#C[C@]1(OCC)C[C@H]2c3c[nH]cc3CC[C@@H]21 (isolated molecules, atoms numbered as in the SMILES, hydrogens last, ±0.1 kcal/mol)

{"conformer": "1", "shape": "C2-C3-O4-C5 65°; C3-O4-C5-C6 178°", "energy_above_the_lowest_kcal_per_mol": 0.00}
{"conformer": "2", "shape": "C2-C3-O4-C5 -63°; C3-O4-C5-C6 -177°", "energy_above_the_lowest_kcal_per_mol": 0.13}